Bonds broken and formed (computed, isolated molecules, 298.15 K, bond dissociation enthalpies in kcal/mol, ±0.5 kcal/mol)

CC(C)c1cocc1C#N + ammonia (N) → N#Cc1cocc1N + propane (CCC)
Broken: C-C in CC(C)c1cocc1C#N 111.2, N-H in ammonia (N) 107.2
Formed: C-N in N#Cc1cocc1N 110.0, C-H in propane (CCC) 98.4
ΔH = 218.4 - 208.4 = 10.0 kcal/mol

ethylcyclopentane (CCC1CCCC1) + hydrogen peroxide (OO) → water (O) + CCC1CCCC1O
Broken: H-C in ethylcyclopentane (CCC1CCCC1) 96.3, O-O in hydrogen peroxide (OO) 50.1
Formed: H-O in water (O) 118.6, C-O in CCC1CCCC1O 93.0
ΔH = 146.4 - 211.6 = -65.2 kcal/mol